Relaxed molecules: calculated positions (pm); atoms in the order of the SMILES, hydrogens last

30
C11H15NO3
C -372.9 -269.8 157.7
O -304.8 -157.2 209.2
C -196.5 -113.8 139.1
C -131.1 -2.2 191.6
C -20.2 49.7 127.2
C 29.0 -7.8 9.5
C 149.4 49.9 -61.1
C 271.3 55.1 30.9
N 389.7 96.2 -44.2
C 119.5 188.2 -118.5
C 23.8 181.6 -233.9
O 11.4 88.8 -309.7
O -48.0 295.2 -247.0
C -37.5 -118.6 -41.3
C -149.6 -172.3 22.1
H -412.3 -250.1 57.9
H -455.0 -288.9 226.0
H -307.6 -357.3 154.2
H -169.2 42.2 282.5
H 28.5 136.6 169.6
H 173.4 -15.7 -145.1
H 281.7 -42.5 79.6
H 254.6 128.7 109.8
H 418.1 22.5 -107.5
H 467.6 112.6 18.2
H 212.1 232.8 -155.4
H 79.1 254.9 -42.4
H -103.5 282.8 -325.0
H -2.5 -163.5 -133.3
H -198.4 -258.3 -20.9

Bonds of each atom but hydrogen, with their lengths:
C1: O2 141.3, H16 109.1, H17 108.5, H18 109.2
O2: C1 141.3, C3 136.1
C3: O2 136.1, C4 139.6, C15 139.0
C4: C3 139.6, C5 138.3, H19 108.1
C5: C4 138.3, C6 139.9, H20 108.3
C6: C5 139.9, C7 151.0, C14 138.9
C7: C6 151.0, C8 152.8, C10 152.7, H21 109.2
C8: C7 152.8, N9 146.1, H22 109.6, H23 109.2
N9: C8 146.1, H24 101.2, H25 101.1
C10: C7 152.7, C11 150.1, H26 109.2, H27 109.0
C11: C10 150.1, O12 120.5, O13 135.0
O12: C11 120.5
O13: C11 135.0, H28 96.5
C14: C6 138.9, C15 139.5, H29 108.2
C15: C3 139.0, C14 139.5, H30 107.8

Double bond: C11=O12
Aromatic bonds: C3:C4, C3:C15, C4:C5, C5:C6, C6:C14, C14:C15

SMILES: COc1ccc([C@H](CN)CC(=O)O)cc1

---

34
C13H17NO2Si
C -218.1 118.9 -214.4
C -140.4 63.5 -119.8
C -2.3 110.0 -102.2
C 93.0 51.8 -27.0
Si 267.2 116.2 -11.8
C 302.3 151.0 168.4
C 386.4 -13.3 -74.1
C 284.3 272.9 -112.0
C -193.9 -44.6 -33.7
C -184.5 -36.4 105.7
C -237.9 -135.6 186.4
C -300.3 -243.8 126.1
N -356.3 -349.6 211.1
O -341.5 -338.9 331.9
O -414.1 -442.1 155.8
C -311.6 -255.3 -11.5
C -257.6 -155.0 -90.8
H -320.3 87.2 -229.2
H -179.9 197.6 -278.0
H 22.1 199.0 -159.6
H 65.5 -38.3 27.5
H 291.1 60.7 228.7
H 404.2 187.5 182.0
H 234.1 226.3 208.0
H 489.6 20.9 -63.8
H 368.6 -35.9 -179.2
H 376.6 -106.2 -17.8
H 267.5 254.6 -218.2
H 213.8 349.3 -79.2
H 384.9 313.7 -101.1
H -136.1 49.0 150.7
H -232.1 -130.5 294.0
H -360.7 -341.4 -54.1
H -263.8 -162.5 -198.5

Bonds of each atom but hydrogen, with their lengths:
C1: C2 134.4, H18 108.0, H19 108.2
C2: C1 134.4, C3 146.8, C9 148.2
C3: C2 146.8, C4 134.6, H20 108.7
C4: C3 134.6, Si5 186.3, H21 108.8
Si5: C4 186.3, C6 186.9, C7 186.7, C8 186.8
C6: Si5 186.9, H22 109.2, H23 109.1, H24 109.0
C7: Si5 186.7, H25 109.2, H26 109.0, H27 109.1
C8: Si5 186.8, H28 109.1, H29 109.0, H30 109.1
C9: C2 148.2, C10 140.0, C17 139.7
C10: C9 140.0, C11 138.6, H31 108.0
C11: C10 138.6, C12 138.7, H32 107.9
C12: C11 138.7, N13 146.8, C16 138.5
N13: C12 146.8, O14 122.2, O15 122.3
O14: N13 122.2
O15: N13 122.3
C16: C12 138.5, C17 138.8, H33 107.9
C17: C9 139.7, C16 138.8, H34 108.1

Double bonds: C1=C2, C3=C4, N13=O14
Aromatic bonds: C9:C10, C9:C17, C10:C11, C11:C12, C12:C16, C16:C17

SMILES: C=C(/C=C/[Si](C)(C)C)c1ccc([N+](=O)[O-])cc1

---

27
C12H10N2O3
O 370.1 -102.6 -309.9
N 344.4 -10.2 -234.0
O 393.8 101.3 -241.0
C 246.9 -35.1 -127.2
C 215.5 67.8 -40.0
C 123.4 43.8 61.0
C 64.1 -81.7 74.0
C -36.8 -109.1 179.3
N -74.5 1.1 267.8
C -174.5 -49.6 174.2
C -213.7 43.0 67.4
C -195.3 175.8 47.8
C -254.9 205.7 -79.1
C -304.6 88.8 -125.9
O -280.4 -12.2 -37.9
C 98.2 -183.6 -15.2
C 190.0 -161.1 -116.7
H 262.7 164.0 -51.8
H 97.0 121.5 131.0
H -31.9 -208.4 222.4
H -93.0 -33.1 361.3
H -253.7 -112.5 212.9
H -145.6 242.9 115.5
H -259.8 301.1 -128.4
H -357.4 61.4 -215.2
H 52.2 -281.0 -5.4
H 217.4 -238.3 -186.8

Bonds of each atom but hydrogen, with their lengths:
O1: N2 122.3
N2: O1 122.3, O3 122.2, C4 146.7
O3: N2 122.2
C4: N2 146.7, C5 138.5, C17 138.7
C5: C4 138.5, C6 138.8, H18 107.8
C6: C5 138.8, C7 139.4, H19 107.9
C7: C6 139.4, C8 148.4, C16 139.7
C8: C7 148.4, N9 146.3, C10 150.1, H20 108.4
N9: C8 146.3, C10 146.1, H21 101.3
C10: C8 150.1, N9 146.1, C11 146.7, H22 108.3
C11: C10 146.7, C12 135.5, O15 136.3
C12: C11 135.5, C13 143.4, H23 107.5
C13: C12 143.4, C14 135.4, H24 107.5
C14: C13 135.4, O15 136.1, H25 107.3
O15: C11 136.3, C14 136.1
C16: C7 139.7, C17 138.7, H26 108.2
C17: C4 138.7, C16 138.7, H27 107.8

Double bond: O1=N2
Aromatic bonds: C4:C5, C4:C17, C5:C6, C6:C7, C7:C16, C11:C12, C11:O15, C12:C13, C13:C14, C14:O15, C16:C17

SMILES: O=[N+]([O-])c1ccc([C@H]2N[C@H]2c2ccco2)cc1

---

31
C12H17NO
O 386.7 -171.1 -19.9
C 303.3 -153.8 -133.8
C 253.1 -11.1 -133.8
C 171.9 25.2 -10.7
C 116.3 167.5 -13.7
C 11.4 168.8 97.7
C -42.8 23.2 106.4
C -189.4 10.5 75.4
C -276.2 -59.9 158.2
C -410.5 -70.6 123.6
N -463.7 -16.5 14.0
C -380.0 51.2 -65.4
C -244.6 67.0 -39.6
C 44.9 -57.8 8.0
H 420.0 -260.9 -19.9
H 359.3 -173.4 -225.7
H 218.9 -223.4 -130.2
H 338.9 56.0 -142.6
H 191.3 3.5 -223.0
H 235.0 13.8 77.9
H 193.0 243.8 -0.8
H 68.9 184.5 -110.9
H 58.0 195.6 192.4
H -68.4 240.8 79.7
H -26.9 -14.8 207.3
H -240.0 -106.1 249.1
H -478.8 -125.2 187.6
H -423.9 94.8 -154.2
H -183.3 123.3 -108.8
H -6.4 -66.0 -88.4
H 63.5 -158.8 44.0

Bonds of each atom but hydrogen, with their lengths:
O1: C2 142.2, H15 95.8
C2: O1 142.2, C3 151.3, H16 109.4, H17 109.5
C3: C2 151.3, C4 151.9, H18 109.3, H19 109.5
C4: C3 151.9, C5 152.8, C14 152.9, H20 109.4
C5: C4 152.8, C6 153.0, H21 109.0, H22 109.5
C6: C5 153.0, C7 155.6, H23 108.9, H24 109.0
C7: C6 155.6, C8 150.4, C14 154.7, H25 109.0
C8: C7 150.4, C9 139.1, C13 139.5
C9: C8 139.1, C10 139.1, H26 108.2
C10: C9 139.1, N11 133.3, H27 108.4
N11: C10 133.3, C12 133.8
C12: N11 133.8, C13 138.7, H28 108.2
C13: C8 139.5, C12 138.7, H29 108.2
C14: C4 152.9, C7 154.7, H30 109.5, H31 108.8

Aromatic bonds: C8:C9, C8:C13, C9:C10, C10:N11, N11:C12, C12:C13

SMILES: OCC[C@H]1CC[C@@H](c2ccncc2)C1

---

23
C10H12S
C 4.8 266.9 -126.9
C 8.0 286.7 4.8
C 76.9 195.4 100.6
S -37.2 123.9 222.1
C -138.4 21.1 112.5
C -61.1 -85.7 40.3
C 13.1 -180.6 110.9
C 83.8 -279.3 43.4
C 81.9 -284.1 -95.8
C 8.8 -189.8 -166.8
C -62.4 -91.3 -98.8
H 54.2 181.6 -171.8
H -46.2 335.6 -192.9
H -42.9 372.0 48.2
H 129.0 115.1 48.4
H 149.5 249.7 161.1
H -190.3 85.0 41.1
H -213.1 -22.7 178.7
H 16.2 -175.9 218.9
H 140.6 -352.4 99.3
H 137.3 -360.8 -148.2
H 6.8 -192.6 -274.9
H -119.3 -17.7 -154.1

Bonds of each atom but hydrogen, with their lengths:
C1: C2 133.2, H12 108.3, H13 108.1
C2: C1 133.2, C3 149.2, H14 108.4
C3: C2 149.2, S4 181.4, H15 109.0, H16 109.0
S4: C3 181.4, C5 181.2
C5: S4 181.2, C6 150.3, H17 109.0, H18 109.0
C6: C5 150.3, C7 139.6, C11 139.2
C7: C6 139.6, C8 138.9, H19 108.1
C8: C7 138.9, C9 139.3, H20 108.1
C9: C8 139.3, C10 138.8, H21 108.2
C10: C9 138.8, C11 139.3, H22 108.2
C11: C6 139.2, C10 139.3, H23 108.2

Double bond: C1=C2
Aromatic bonds: C6:C7, C6:C11, C7:C8, C8:C9, C9:C10, C10:C11

SMILES: C=CCSCc1ccccc1

---

21
C10H7BrN2O
N 97.3 -388.2 340.2
C 71.7 -298.6 271.5
C 39.5 -187.7 186.3
C 141.5 -108.8 133.2
C 110.0 -1.6 50.8
C -22.9 27.6 21.0
C -59.3 140.0 -70.5
C 52.7 232.3 -123.1
O 138.6 300.1 -74.4
N 15.0 208.3 -253.3
C -85.3 111.1 -222.0
Br -43.9 -69.5 -282.0
C -124.3 -51.3 75.6
C -94.0 -158.8 157.5
H 244.4 -131.5 156.7
H 189.2 60.1 10.8
H -141.2 198.9 -29.2
H 55.7 235.4 -341.3
H -184.7 131.3 -260.3
H -227.8 -28.8 53.2
H -172.4 -220.2 199.2

Bonds of each atom but hydrogen, with their lengths:
N1: C2 115.8
C2: N1 115.8, C3 143.5
C3: C2 143.5, C4 139.5, C14 139.6
C4: C3 139.5, C5 138.8, H15 108.0
C5: C4 138.8, C6 139.3, H16 108.1
C6: C5 139.3, C7 149.4, C13 139.6
C7: C6 149.4, C8 154.4, C11 156.4, H17 109.0
C8: C7 154.4, O9 119.8, N10 137.7
O9: C8 119.8
N10: C8 137.7, C11 143.1, H18 100.7
C11: C7 156.4, N10 143.1, Br12 194.8, H19 108.4
Br12: C11 194.8
C13: C6 139.6, C14 138.5, H20 108.3
C14: C3 139.6, C13 138.5, H21 108.0

Double bond: C8=O9
Triple bond: N1#C2
Aromatic bonds: C3:C4, C3:C14, C4:C5, C5:C6, C6:C13, C13:C14

SMILES: N#Cc1ccc([C@H]2C(=O)N[C@H]2Br)cc1

---

22
C8H9F3O2
C 147.4 -4.3 229.3
C 151.4 40.4 85.8
O 251.3 32.5 18.1
C 21.6 96.7 27.4
C 43.9 176.1 -102.1
C 18.3 77.0 -217.4
C -66.6 -29.7 -154.0
C -64.7 -16.4 -21.6
O -124.7 -92.2 77.5
C -196.0 -201.2 41.6
F -242.4 -256.0 152.3
F -299.2 -170.9 -36.8
F -122.1 -291.4 -22.5
H 129.7 82.2 293.4
H 64.4 -73.1 245.1
H 241.5 -51.2 256.2
H -30.1 153.7 104.9
H -29.4 256.6 -106.6
H 143.6 219.1 -105.6
H -31.6 124.6 -301.7
H 111.7 34.2 -254.4
H -118.0 -106.9 -209.1

Bonds of each atom but hydrogen, with their lengths:
C1: C2 150.4, H14 109.1, H15 109.0, H16 108.5
C2: C1 150.4, O3 120.9, C4 153.1
O3: C2 120.9
C4: C2 153.1, C5 153.5, C8 150.5, H17 109.2
C5: C4 153.5, C6 154.2, H18 109.0, H19 108.6
C6: C5 154.2, C7 150.4, H20 108.9, H21 109.2
C7: C6 150.4, C8 133.1, H22 107.9
C8: C4 150.5, C7 133.1, O9 138.4
O9: C8 138.4, C10 135.1
C10: O9 135.1, F11 131.9, F12 133.1, F13 133.1
F11: C10 131.9
F12: C10 133.1
F13: C10 133.1

Double bonds: C2=O3, C7=C8

SMILES: CC(=O)[C@H]1CCC=C1OC(F)(F)F